# Reaction enthalpies from bond strengths, computed (gas phase, 298.15 K, bond dissociation enthalpies in kcal/mol, ±0.6 kcal/mol)

COc1cccc2cc(-c3ccccc3)[nH]c12 + F (hydrogen fluoride) -> COc1cccc2cc(F)[nH]c12 + c1ccccc1 (benzene)
Broken: C-C in COc1cccc2cc(-c3ccccc3)[nH]c12 126.2, F-H in F (hydrogen fluoride) 136.3
Formed: C-F in COc1cccc2cc(F)[nH]c12 129.8, C-H in c1ccccc1 (benzene) 112.6
ΔH = 262.5 - 242.4 = 20.1 kcal/mol

COc1cccc2cc(C(=O)O)[nH]c12 + ClCl (chlorine) -> COc1c(Cl)ccc2cc(C(=O)O)[nH]c12 + Cl (hydrogen chloride)
Broken: C-H in COc1cccc2cc(C(=O)O)[nH]c12 113.3, Cl-Cl in ClCl (chlorine) 57.8
Formed: C-Cl in COc1c(Cl)ccc2cc(C(=O)O)[nH]c12 93.5, H-Cl in Cl (hydrogen chloride) 103.0
ΔH = 171.1 - 196.5 = -25.4 kcal/mol

COc1cccc2cc(C(C)C)[nH]c12 + CCl (chloromethane) -> C (methane) + COc1cccc2cc(C(C)(C)Cl)[nH]c12
Broken: H-C in COc1cccc2cc(C(C)C)[nH]c12 83.8, C-Cl in CCl (chloromethane) 83.6
Formed: H-C in C (methane) 104.7, C-Cl in COc1cccc2cc(C(C)(C)Cl)[nH]c12 71.2
ΔH = 167.4 - 175.9 = -8.5 kcal/mol